# Calculated geometry (isolated molecules, Å, at the energy minimum)

28
C11H10N4O3
C 2.4889 2.4925 2.2367
H 3.8599 0.1734 -0.8204
H -3.3418 -2.9993 -1.0823
N 0.3794 1.7284 2.5713
C 0.6860 -0.2938 -1.0109
C 3.0137 0.5419 -1.3981
C 1.6450 1.1440 0.6397
C -0.6646 0.2717 0.9670
N -1.5630 -1.1732 -0.7224
N 1.3813 2.4466 3.0006
C -0.5264 -0.3991 -0.2515
N 2.6732 1.8827 1.0819
H 2.9262 -0.0373 -2.3133
O -2.0037 0.8255 2.9090
O -2.8734 -0.5106 1.4045
O -0.7927 -1.9917 -2.7334
H -1.1582 1.3177 3.0652
C -2.9970 -2.5925 -2.0307
C -1.9270 0.1642 1.7706
H 0.7284 -0.8351 -1.9412
H -2.3634 -1.1735 -0.0898
H 3.2318 1.5787 -1.6483
C 0.4535 1.0536 1.4009
H -3.7344 -1.8679 -2.3755
H 3.2930 3.0964 2.6305
C 1.7530 0.4465 -0.6000
H -2.9065 -3.3817 -2.7687
C -1.6614 -1.9082 -1.8913
SMILES: CC(=O)Nc1cc(C)c2ncnnc2c1C(=O)O

31
C14H14N2O
C -1.6817 -0.1600 -0.1484
H -1.4758 1.4126 3.4656
C 1.7441 0.5994 0.2569
C 0.1156 -1.0828 -2.4904
H 2.0986 -0.2804 0.7761
N 1.1505 2.9262 0.3862
H -0.0196 -2.9628 0.7330
H 0.6316 1.7206 -2.7197
C 1.3863 0.5380 -1.0843
H -0.2195 -1.9178 2.9503
H 2.1791 -0.6546 -2.6785
H -0.7072 0.1128 4.1621
C 0.8255 2.8612 -0.9093
H 1.8738 1.8621 1.9883
C -0.8304 -1.9565 -1.6879
O -0.1921 -0.6223 -3.5671
H -2.2772 1.4001 1.1925
C -1.0356 -1.3879 -0.3076
H 0.4603 3.7790 -1.3524
H -1.7622 -2.0298 -2.2462
H -2.0858 0.3458 -1.0168
C 1.4637 -0.7539 -1.8625
C 0.9269 1.7108 -1.6793
C -0.5199 -2.0066 0.8264
C -1.2473 -0.1770 2.2272
N -1.3887 0.4099 3.4841
H 1.7830 -1.5574 -1.1991
H -0.3914 -2.9543 -1.6142
C 1.6079 1.8018 0.9400
C -0.6257 -1.4167 2.0808
C -1.7869 0.4404 1.0943
SMILES: Nc1ccc(CC(=O)Cc2ccncc2)cc1

21
C10H8O3
C -2.3723 -0.4508 -2.3790
H 3.3581 0.9557 2.0683
H 1.4527 2.0146 1.2956
C -0.0667 1.6010 -0.2072
H -1.9450 1.6499 -2.1278
H 3.3310 -0.1967 3.4249
C -2.0595 -1.7441 -1.9452
H -3.1143 -0.3066 -3.1503
C -1.1104 -1.9475 -0.9603
C 1.1017 -0.0686 1.1216
O 0.4598 -1.1009 0.5610
H -2.5623 -2.5954 -2.3810
C -1.7308 0.6367 -1.8194
C -0.7682 0.4537 -0.8212
O 1.9454 -0.5620 2.0205
C -0.4737 -0.8389 -0.4101
C 2.7222 0.3861 2.7444
H 2.0767 1.0612 3.3043
C 0.9012 1.2313 0.8046
H -0.8520 -2.9354 -0.6093
O -0.2936 2.7568 -0.5344
SMILES: COc1cc(=O)c2ccccc2o1

25
C11H12BrN
C 0.1970 0.7248 -0.1398
H -1.7732 1.5667 0.1681
H -0.9467 3.8969 0.2108
C -0.7176 1.7692 0.0464
H -1.0248 -1.9316 2.0149
H 1.6653 -2.1997 -0.5789
C -1.2073 -1.4835 -0.0913
C 1.5636 1.0366 -0.3051
H 3.2179 -0.2386 -0.6432
H -1.9546 -1.0083 -0.7352
H -0.6964 -2.9890 -1.5711
C 2.0456 2.3457 -0.2824
C -1.7246 -1.4274 1.3476
C 0.0660 -0.7051 -0.2313
H -1.8329 -0.4004 1.6928
N 2.2336 -0.1444 -0.4854
C 1.1070 3.3406 -0.0922
H -1.9953 -3.4595 -0.4701
Br 1.6867 5.1416 -0.0517
H 3.0924 2.5798 -0.4100
C -1.0462 -2.9297 -0.5411
C 1.3281 -1.1867 -0.4449
H -2.6933 -1.9215 1.4285
C -0.2612 3.0751 0.0696
H -0.3291 -3.4515 0.0951
SMILES: CC(C)c1c[nH]c2cc(Br)ccc12

26
C7H12N4O3
H 1.0210 0.1222 -1.3598
H -1.8000 2.0188 1.0483
C -1.9896 -0.7440 0.9260
H 1.1174 2.7411 1.5194
C -0.8299 -0.3334 0.2798
O -0.1928 0.8479 0.4517
H -0.8094 1.3495 2.3604
H 0.0290 3.4633 0.3381
O 1.0342 -1.4428 -2.5560
H 2.2261 -3.1254 -0.9008
C 0.0769 3.0244 1.3337
H -0.5577 -3.1437 -1.5352
H -0.2310 3.7172 3.2359
O 2.0995 -3.3852 -1.8167
H 3.0593 -1.6385 -2.3189
H -2.4867 -0.1174 1.6513
C -0.7810 1.7802 1.3557
C -0.2702 -1.2157 -0.6365
N 0.9411 -0.8825 -1.2555
C 2.1978 -2.2451 -2.6034
N -0.4707 3.9793 2.2894
N -2.5756 -1.9238 0.7039
H -0.0851 4.8990 2.1343
H 2.2633 -2.5635 -3.6389
N -2.0501 -2.7608 -0.1778
C -0.9356 -2.4212 -0.8283
SMILES: NCCOc1cnncc1NOCO